Enthalpies of isomers of C5H11N3O, computed (gas phase, 298.15 K, ±1.7 kJ/mol):

isomer: relative enthalpy (kJ/mol)
CC(=O)NCC(=N)CN: 0
CC(=O)N/C=N/CCN: 11
CN(C)/C=N/CC(N)=O: 18
CN(C)CC(=N)C(N)=O: 33
CN(C)[C@](N)(O)CC#N: 60
CN(C)C/N=C/C(N)=O: 65
CC(=O)N[C@H]1N[C@H]1CN: 74
CN(C)C[C@](N)(O)C#N: 91
COCCC(N)(N)C#N: 94
CN(C)[C@](O)(C#N)CN: 96
CN(C)[C@H]1N[C@@H]1C(N)=O: 97
COCC[C@H](C)N=[N+]=[N-]: 232